Proton affinities (calculated, isolated molecules, 298.15 K, from a machine-learned potential, ±0.02 eV)

**O=Cc1cc(C=O)on1**

ion formed,atom,proton affinity (eV)
O=Cc1cc(C=O)o[nH+]1,N,8.224
O=Cc1cc(C=[OH+])on1,O,7.856
O=Cc1cc(C=[OH+])no1,O,7.818

**C=CSC(Cl)C=C**

ion formed,atom,proton affinity (eV)
C=C[SH+]C(Cl)C=C,S,8.392

**CCC=CO**

ion formed,atom,proton affinity (eV)
CCC=C[OH2+],O,7.756

**CC(C)C1NC1C#N**

ion formed,atom,proton affinity (eV)
CC(C)C1[NH2+]C1C#N,N,8.952
CC(C)C1NC1C#[NH+],N,8.314

**CC(CC#N)C(=O)OO**

ion formed,atom,proton affinity (eV)
CC(CC#[NH+])C(=O)OO,N,8.193
CC(CC#N)C(=[OH+])OO,O,8.082
CC(CC#N)C(=O)O[OH2+],O,7.530

**CBS(C)=O**

ion formed,atom,proton affinity (eV)
CBS(C)=[OH+],O,9.358